Computed geometry (isolated molecules, Å, at the energy minimum)

**OCC[C@H]1CSC[C@@H](CO)C1, C8H16O2S**

27
OCC[C@H]1CSC[C@@H](CO)C1 C8H16O2S
O -2.4992 1.5469 1.5901
C -2.1956 2.0322 0.2879
C -2.0740 0.8429 -0.6408
C -1.0650 -0.2147 -0.1912
C -1.0974 -1.3759 -1.1784
S -0.0372 -2.7565 -0.7042
C 1.5003 -1.8269 -0.5617
C 1.3846 -0.6579 0.4059
C 2.7329 0.0268 0.5783
O 3.7407 -0.8375 1.0787
C 0.3449 0.3578 -0.0616
H -2.6558 2.2974 2.1641
H -1.2654 2.6069 0.3021
H -2.9893 2.6922 -0.0716
H -3.0567 0.3742 -0.7306
H -1.8018 1.2130 -1.6341
H -1.3744 -0.5900 0.7865
H -0.8047 -1.0306 -2.1743
H -2.1049 -1.7857 -1.2533
H 1.7934 -1.4622 -1.5503
H 2.2605 -2.5305 -0.2276
H 1.0697 -1.0507 1.3796
H 2.6182 0.9034 1.2240
H 3.0985 0.3750 -0.3887
H 3.4880 -1.1057 1.9641
H 0.6560 0.7623 -1.0337
H 0.3335 1.1938 0.6409

Rotational constants (GHz): 1.187, 0.586, 0.430

**N#CCCC(=O)/C=C\[N+](=O)[O-], C6H6N2O3**

17
N#CCCC(=O)/C=C\[N+](=O)[O-] C6H6N2O3
N 4.0087 -1.4113 0.4497
C 3.1450 -0.8186 -0.0391
C 2.0246 -0.0979 -0.6394
C 0.6943 -0.7272 -0.2399
C -0.4536 -0.0446 -0.9402
O -0.3260 0.5761 -1.9680
C -1.8361 -0.2725 -0.3927
C -2.3919 0.3572 0.6345
N -1.6590 1.3538 1.4000
O -0.5087 1.6131 1.0646
O -2.2546 1.8625 2.3356
H 2.0535 0.9408 -0.3129
H 2.1338 -0.1002 -1.7217
H 0.5478 -0.6874 0.8374
H 0.6664 -1.7823 -0.5275
H -2.4464 -0.9845 -0.9340
H -3.3978 0.2232 0.9938

Rotational constants (GHz): 1.963, 0.594, 0.508

**N#Cc1ccc(CC(=O)O/N=C\C(F)(F)F)cc1, C11H7F3N2O2**

25
N#Cc1ccc(CC(=O)O/N=C\C(F)(F)F)cc1 C11H7F3N2O2
N 1.5739 2.3496 4.8083
C 1.4948 1.7010 3.8523
C 1.3972 0.8975 2.6679
C 1.4954 -0.4915 2.7598
C 1.4036 -1.2628 1.6105
C 1.2179 -0.6620 0.3665
C 1.0836 -1.5157 -0.8712
C -0.3608 -1.9048 -1.0694
O -0.8749 -2.9341 -0.7720
O -1.0187 -0.8261 -1.6313
N -2.3896 -1.0525 -1.7741
C -2.9645 -0.0123 -2.2283
C -2.3036 1.3039 -2.5716
F -1.3923 1.1706 -3.5330
F -1.7097 1.8566 -1.5148
F -3.2326 2.1565 -3.0069
C 1.1162 0.7260 0.2849
C 1.2063 1.5075 1.4270
H 1.6430 -0.9555 3.7239
H 1.4746 -2.3397 1.6795
H 1.4309 -0.9699 -1.7464
H 1.6510 -2.4366 -0.7687
H -4.0311 -0.0856 -2.3816
H 0.9589 1.1971 -0.6757
H 1.1304 2.5831 1.3643

Rotational constants (GHz): 0.643, 0.231, 0.187

**FC(F)(F)O/C(=C\OCCc1ccccc1)c1ccccc1, C17H15F3O2**

37
FC(F)(F)O/C(=C\OCCc1ccccc1)c1ccccc1 C17H15F3O2
F 3.9041 0.9615 1.2535
C 3.1266 1.8978 0.7050
F 3.5288 2.0458 -0.5545
F 3.3304 3.0354 1.3483
O 1.8155 1.6044 0.8033
C 1.4050 0.4213 0.1728
C 0.8547 0.5201 -1.0429
O 0.8342 1.6746 -1.7359
C -0.1319 1.7374 -2.7820
C -1.5091 2.1343 -2.2640
C -2.0919 1.1031 -1.3371
C -2.0172 1.2600 0.0457
C -2.4685 0.2591 0.8996
C -3.0013 -0.9143 0.3784
C -3.0925 -1.0764 -1.0006
C -2.6422 -0.0724 -1.8498
C 1.4078 -0.7975 0.9866
C 1.3955 -0.7030 2.3808
C 1.3348 -1.8480 3.1647
C 1.2829 -3.1044 2.5721
C 1.3066 -3.2072 1.1848
C 1.3789 -2.0661 0.3978
H 0.3947 -0.3459 -1.5018
H -0.1773 0.7731 -3.2960
H 0.2438 2.4858 -3.4756
H -1.4237 3.0953 -1.7566
H -2.1594 2.2746 -3.1306
H -1.5800 2.1622 0.4540
H -2.3935 0.3914 1.9697
H -3.3443 -1.6964 1.0406
H -3.5149 -1.9817 -1.4137
H -2.7166 -0.2027 -2.9230
H 1.4308 0.2714 2.8460
H 1.3276 -1.7561 4.2416
H 1.2382 -3.9943 3.1833
H 1.2879 -4.1799 0.7135
H 1.4356 -2.1627 -0.6777

Rotational constants (GHz): 0.341, 0.251, 0.171

**CC(C)N(C(=O)N[C@H]1SCC[C@H]1[C@H](C)CO)c1cnno1, C13H22N4O3S**

43
CC(C)N(C(=O)N[C@H]1SCC[C@H]1[C@H](C)CO)c1cnno1 C13H22N4O3S
C 2.7876 -2.6590 -1.4344
C 1.9130 -1.5304 -1.9590
C 2.4389 -0.9112 -3.2429
N 1.6584 -0.5028 -0.9216
C 0.5736 -0.7535 -0.0582
O -0.1242 -1.7431 -0.2328
N 0.3634 0.1280 0.9417
C -0.6473 -0.0981 1.9644
S -0.0629 0.6120 3.5315
C -1.1523 2.0756 3.4300
C -1.7417 2.0682 2.0260
C -1.9890 0.6046 1.6760
C -2.5241 0.3230 0.2728
C -3.6170 1.2937 -0.1591
C -3.0389 -1.1179 0.1814
O -2.9396 -1.6414 -1.1292
C 2.6030 0.4682 -0.6846
C 3.9624 0.4873 -0.7966
N 4.3717 1.7588 -0.4921
N 3.4078 2.4939 -0.1964
O 2.1970 1.6916 -0.3260
H 3.7924 -2.3150 -1.1919
H 2.3427 -3.0981 -0.5437
H 2.8752 -3.4365 -2.1924
H 0.9258 -1.9375 -2.1563
H 2.4162 -1.6676 -4.0253
H 1.8134 -0.0767 -3.5562
H 3.4643 -0.5592 -3.1521
H 0.9453 0.9409 1.0389
H -0.7681 -1.1721 2.0763
H -1.9344 1.9791 4.1808
H -0.5669 2.9663 3.6419
H -2.6565 2.6575 1.9910
H -1.0369 2.5044 1.3130
H -2.7035 0.2073 2.4083
H -1.6959 0.4156 -0.4335
H -4.0328 0.9693 -1.1123
H -3.2421 2.3089 -0.2817
H -4.4274 1.3154 0.5728
H -4.0969 -1.1421 0.4491
H -2.5031 -1.7634 0.8799
H -2.0085 -1.8584 -1.2420
H 4.6578 -0.2852 -1.0555

Rotational constants (GHz): 0.370, 0.215, 0.164